A relaxed molecule: calculated positions (bohr); atoms in the order of the SMILES, hydrogens last

## C=C(O)CO/C=C\c1ccc(C#N)cc1

atom,x (bohr),y (bohr),z (bohr)
C1,3.562,2.962,-4.281
C2,2.704,1.457,-6.102
O3,3.441,1.520,-8.573
C4,0.762,-0.579,-5.775
O5,0.024,-0.904,-3.227
C6,1.669,-2.263,-1.810
C7,1.487,-2.528,0.701
C8,-0.350,-1.435,2.442
C9,-0.070,-1.956,5.025
C10,-1.721,-0.983,6.803
C11,-3.720,0.552,6.019
C12,-5.439,1.576,7.845
N13,-6.828,2.403,9.321
C14,-4.034,1.088,3.455
C15,-2.372,0.106,1.686
H16,2.849,2.775,-2.383
H17,4.967,4.392,-4.665
H18,4.631,2.869,-8.801
H19,-0.936,-0.085,-6.824
H20,1.496,-2.347,-6.553
H21,3.181,-3.172,-2.848
H22,2.925,-3.714,1.540
H23,1.478,-3.144,5.636
H24,-1.478,-1.398,8.786
H25,-5.584,2.275,2.862
H26,-2.638,0.530,-0.287